Tautomeric equilibria, calculated (isolated molecules, 298.15 K, from a machine-learned potential, ±2 kJ/mol):

tautomer A	tautomer B	ΔH (A to B) (kJ/mol)	ΔG (A to B) (kJ/mol)
CC(CCN(C)C)=C(O)OO	CC(CCN(C)C)C(=O)OO	-84	-82
CC(CCS(C)(=O)=O)=C(O)O	CC(CCS(C)(=O)=O)C(=O)O	-91	-92
CC(CCS(C)(=O)=O)=[N+]([O-])O	CC(CCS(C)(=O)=O)[N+](=O)[O-]	-41	-39
CC(CCS)=C(N)O	CC(CCS)C(N)=O	-91	-92
CC(CCS)C(=N)O	CC(CCS)C(N)=O	-57	-57
CC(CCS)=[N+]([O-])O	CC(CCS)[N+](=O)[O-]	-50	-45
CC(CC=[N+]([O-])O)C(C)(C)C	CC(CC[N+](=O)[O-])C(C)(C)C	-46	-46